Calculated heats of reaction (gas phase, 298.15 K, machine-learned potential, ±0.02 eV):

reaction	heat of reaction (eV)
CS(=O)CS(C)=O + chlorine, ClCl ⇌ CS(=O)CS(=O)CCl + hydrogen chloride, Cl	-1.077
CS(=O)CS(C)=O + chlorine, ClCl ⇌ CS(=O)C(Cl)S(C)=O + hydrogen chloride, Cl	-1.075
CS(=O)C[SiH3] + chlorine, ClCl ⇌ O=S(C[SiH3])CCl + hydrogen chloride, Cl	-1.102
CS(=O)C[SiH3] + chlorine, ClCl ⇌ CS(=O)C([SiH3])Cl + hydrogen chloride, Cl	-1.085
CS(=O)C[Si](C)(C)C + chlorine, ClCl ⇌ C[Si](C)(C)CS(=O)CCl + hydrogen chloride, Cl	-1.107
CS(=O)C[Si](C)(C)C + chlorine, ClCl ⇌ CS(=O)C(Cl)[Si](C)(C)C + hydrogen chloride, Cl	-1.160